Computed molecules in contact (gas phase, best geometry found, against the relaxed molecules far apart, ±0.1 kcal/mol)

pair	energy gained on contact (kcal/mol)
[F-] with CC(C)C	13.7
c1ccccc1 with c1ccncc1	3.2
C=C(C)[C@@H](C)N with N#Cc1ccccc1	3.8
C#C with OCCO	3.6
C#C with C=CC=O	3.6
F[C@@H]1O[C@@H]1Cl with CN(C)C	5.6
Clc1cccs1 with c1ccsc1	3.9
ClC1CCCC1 with FC(F)F	3.3
CC(C)=O with [H][H]	0.8
N/N=C/C=O with CN	7.5
O=C(O)N(F)[SiH3] with CNC(C)=O	13.7
C#CC(=O)O with O=c1cc[nH]c(=O)[nH]1	17.7

15
[F-] and CC(C)C, energy gained on contact 13.7 kcal/mol
F -1.868 1.020 -1.476
C 0.413 -0.968 -0.984
C 0.458 -0.250 0.361
C -0.889 -0.406 1.060
C 0.735 1.233 0.129
H -0.387 -0.504 -1.570
H 0.205 -2.035 -0.855
H 1.364 -0.871 -1.515
H 1.252 -0.681 0.986
H -1.646 0.037 0.402
H -0.894 0.107 2.026
H -1.123 -1.460 1.235
H 1.695 1.381 -0.374
H -0.076 1.617 -0.500
H 0.760 1.782 1.075

23
c1ccccc1 and c1ccncc1, energy gained on contact 3.2 kcal/mol
C -0.037 -0.029 2.459
C 0.656 -0.954 1.685
C -0.011 -1.675 0.700
C -1.371 -1.474 0.491
C -2.064 -0.551 1.268
C -1.397 0.173 2.251
H 0.482 0.532 3.224
H 1.714 -1.108 1.844
H 0.529 -2.386 0.090
H -1.886 -2.029 -0.280
H -3.122 -0.394 1.105
H -1.936 0.891 2.853
C 1.347 1.457 -0.786
C 2.028 0.564 -1.603
C 1.305 -0.156 -2.547
N -0.014 -0.040 -2.719
C -0.652 0.826 -1.927
C -0.023 1.592 -0.953
H 1.871 2.027 -0.032
H 3.095 0.423 -1.514
H 1.807 -0.860 -3.199
H -1.722 0.906 -2.076
H -0.600 2.265 -0.336